## Conformers of Nc1cc(C=O)nn1C(F)(F)F, computed (isolated molecules, atoms numbered as in the SMILES, hydrogens last, machine-learned potential, ±0.4 kJ/mol)

conformer: shape, relative energy (kJ/mol)
- 1: H13-N1-C2-C3 -145°; C3-C4-C5-O6 -1°; N7-N8-C9-F10 29°, 0.0
- 2: H13-N1-C2-C3 -16°; C3-C4-C5-O6 178°; N7-N8-C9-F10 -93°, 18.6